# Electron affinities of radicals, computed (gas phase, 298.15 K, from a machine-learned potential, ±2 kJ/mol)

| radical | anion | electron affinity (kJ/mol) |
| --- | --- | --- |
| [CH2]S(=O)(=O)c1ccc(C(F)(F)F)o1 | [CH2-]S(=O)(=O)c1ccc(C(F)(F)F)o1 | 272 |
| [O]OCC=CC(F)(F)F | [O-]OCC=CC(F)(F)F | 175 |
| COC[C](C)C(=O)OC | COC[C-](C)C(=O)OC | 168 |
| O=CC1CCC[C]1C(=O)O | O=CC1CCC[C-]1C(=O)O | 188 |
| [O]C(=O)C1CCCC1C=O | O=CC1CCCC1C(=O)[O-] | 359 |